# Bonds broken and formed, calculated (gas phase, 298.15 K, bond dissociation enthalpies in kcal/mol, ±0.5 kcal/mol)

COC(=O)C1COC1=O + OO → COO + O=C(O)C1COC1=O: ΔH -2.3 kcal/mol
  broken: O-C in COC(=O)C1COC1=O 102.1, O-O in OO 50.1
  formed: O-O in COO 44.1, C-O in O=C(O)C1COC1=O 110.4